## Computed bonds broken and formed (isolated molecules, 298.15 K, bond dissociation enthalpies in kJ/mol, machine-learned potential, ±2 kJ/mol)

O=Cc1ccc(Cl)cc1 + F (hydrogen fluoride) -> O=CF + Clc1ccccc1 (chlorobenzene)
Broken: C-C in O=Cc1ccc(Cl)cc1 416, F-H in F (hydrogen fluoride) 570
Formed: C-F in O=CF 504, C-H in Clc1ccccc1 (chlorobenzene) 475
ΔH = 986 - 979 = 7 kJ/mol

c1nnnc2c1OCC2 + CCl (chloromethane) -> C (methane) + ClC1Cc2nnncc2O1
Broken: H-C in c1nnnc2c1OCC2 402, C-Cl in CCl (chloromethane) 350
Formed: H-C in C (methane) 438, C-Cl in ClC1Cc2nnncc2O1 339
ΔH = 752 - 777 = -25 kJ/mol

COC(=O)CC(=O)OC + CCl (chloromethane) -> CCC(=O)OC + COC(=O)Cl
Broken: C-C in COC(=O)CC(=O)OC 365, C-Cl in CCl (chloromethane) 350
Formed: C-C in CCC(=O)OC 362, C-Cl in COC(=O)Cl 360
ΔH = 715 - 722 = -7 kJ/mol

CCC(Br)C1CO1 + ClCl (chlorine) -> CCC(Br)C1OC1Cl + Cl (hydrogen chloride)
Broken: C-H in CCC(Br)C1CO1 437, Cl-Cl in ClCl (chlorine) 242
Formed: C-Cl in CCC(Br)C1OC1Cl 373, H-Cl in Cl (hydrogen chloride) 431
ΔH = 679 - 804 = -125 kJ/mol